Computed geometry (gas phase, Å, at the energy minimum):

28
C9H17NO
C -0.091 0.097 -1.426
H 1.516 -1.436 0.746
N -1.364 0.835 -1.459
H -0.933 -3.007 -2.687
H 0.549 0.365 -2.272
H -0.959 -1.149 1.337
H -0.223 -1.644 -3.549
H -1.839 -1.510 -2.852
H -1.549 0.435 1.854
H 1.105 1.637 -0.437
H 0.057 2.405 2.055
H 0.745 -1.857 -1.246
C 0.284 0.967 -0.174
C -0.238 -1.409 -1.394
H 1.022 1.385 3.136
H 1.780 2.161 1.741
H 2.603 -0.042 0.793
C -1.056 1.678 -0.425
C -0.842 -1.922 -2.695
C 0.537 0.447 1.247
H -2.034 0.965 -2.200
C -0.687 -0.234 1.858
C 0.868 1.678 2.097
O -1.642 2.612 0.060
C 1.733 -0.503 1.264
H 1.999 -0.747 2.293
H -0.867 -1.707 -0.557
H -0.474 -0.498 2.895
SMILES: CC[C@H]1NC(=O)[C@H]1C(C)(C)C